Enthalpies of homolysis (calculated, isolated molecules, 298.15 K, some bonds left out, ±0.4 kcal/mol)

COC(C)(O)SC:

bond: radicals formed; enthalpy of homolysis (kcal/mol)
C-S: CO[C](C)O + C[S]; 70.0
C-S: COC(C)(O)[S] + methyl radical, [CH3]; 75.7
C-O: methoxy radical, C[O] + CS[C](C)O; 85.5
C-C: CO[C](O)SC + methyl radical, [CH3]; 88.1
C-H: [CH2]SC(C)(O)OC + hydrogen atom, [H]; 94.0
C-O: CO[C](C)SC + hydroxyl radical, [OH]; 95.9
C-H: [CH2]OC(C)(O)SC + hydrogen atom, [H]; 97.1
C-H: [CH2]C(O)(OC)SC + hydrogen atom, [H]; 102.2

C#CCCC(=N)N:

C-C: C#C[CH2] + [CH2]C(=N)N; 71.9
C-H: C#C[CH]CC(=N)N + hydrogen atom, [H]; 88.8
C-C: C#CC[CH2] + N=[C]N; 90.5
C-H: C#CC[CH]C(=N)N + hydrogen atom, [H]; 93.1
N-H: C#CCCC(=[N])N + hydrogen atom, [H]; 95.7
C-N: C#CCC[C]=N + amino radical, [NH2]; 96.1
N-H: C#CCCC([NH])=N + hydrogen atom, [H]; 100.7
C-C: [C]#C + [CH2]CC(=N)N; 125.1
C-H: [C]#CCCC(=N)N + hydrogen atom, [H]; 133.5